Bond lengths and angles (computed, gas phase, atoms numbered as in the SMILES, hydrogens last)

C#CCCC(=O)O[C@@H](C)CC=C

bond     length (Å)
C1#C2    1.205
C2-C3    1.461
C3-C4    1.524
C4-C5    1.505
C5=O6    1.205
C5-O7    1.343
O7-C8    1.444
C8-C9    1.511
C8-C10   1.523
C10-C11  1.496
C11=C12  1.332
C1-H13   1.061
C3-H14   1.089
C3-H15   1.089
C4-H16   1.090
C4-H17   1.090
C8-H18   1.089
C9-H19   1.088
C9-H20   1.089
C9-H21   1.089
C10-H22  1.092
C10-H23  1.093
C11-H24  1.084
C12-H25  1.083
C12-H26  1.080

angle        value (degrees)
C1-C2-C3     178.4
C2-C3-C4     111.4
C3-C4-C5     111.7
C4-C5-O6     124.9
C4-C5-O7     110.4
O6-C5-O7     124.7
C5-O7-C8     117.2
O7-C8-C9     106.6
O7-C8-C10    108.4
C9-C8-C10    112.4
C8-C10-C11   113.3
C10-C11-C12  123.8

CC(=O)CCNC(=O)CN

bond     length (Å)
C1-C2    1.506
C2=O3    1.213
C2-C4    1.512
C4-C5    1.519
C5-N6    1.446
N6-C7    1.347
C7=O8    1.223
C7-C9    1.520
C9-N10   1.459
C1-H11   1.091
C1-H12   1.090
C1-H13   1.085
C4-H14   1.092
C4-H15   1.094
C5-H16   1.087
C5-H17   1.088
N6-H18   1.007
C9-H19   1.092
C9-H20   1.090
N10-H21  1.009
N10-H22  1.010

angle      value (degrees)
C1-C2-O3   121.8
C1-C2-C4   116.5
O3-C2-C4   121.6
C2-C4-C5   112.7
C4-C5-N6   112.0
C5-N6-C7   120.9
N6-C7-O8   123.9
N6-C7-C9   115.3
O8-C7-C9   120.8
C7-C9-N10  113.1